# Computed conformers (gas phase, atoms numbered as in the SMILES, hydrogens last, ±0.004 eV)

## NC(=O)[C@H]1SCC[C@]2([C@H](N)c3ncn[nH]3)COC[C@H]12

conformer	shape	ΔE (eV)
1	H20-N1-C2-O3 1°; N1-C2-C4-S5 22°; C7-C8-C9-N10 -69°; C8-C9-N10-H28 159°; C8-C9-C11-N12 90°; hydrogen bond N15-H···O3 2.04 Å	0.000
2	H20-N1-C2-O3 177°; N1-C2-C4-S5 24°; C7-C8-C9-N10 60°; C8-C9-N10-H28 156°; C8-C9-C11-N12 -73°; hydrogen bond N10-H···O3 2.03 Å	0.093
3	H20-N1-C2-O3 -4°; N1-C2-C4-S5 20°; C7-C8-C9-N10 65°; C8-C9-N10-H28 -57°; C8-C9-C11-N12 -27°	0.138
4	H20-N1-C2-O3 -171°; N1-C2-C4-S5 -3°; C7-C8-C9-N10 69°; C8-C9-N10-H28 64°; C8-C9-C11-N12 -28°; hydrogen bond N10-H···O3 2.19 Å	0.142
5	H20-N1-C2-O3 174°; N1-C2-C4-S5 26°; C7-C8-C9-N10 62°; C8-C9-N10-H28 -179°; C8-C9-C11-N12 -77°; hydrogen bond N10-H···O3 2.00 Å	0.154

## NC(=O)[C@H]1SCC[C@]2([C@H](N)c3ncn[nH]3)COC[C@@H]12

conformer	shape	ΔE (eV)
1	H20-N1-C2-O3 -175°; N1-C2-C4-S5 8°; C7-C8-C9-N10 -38°; C8-C9-N10-H28 -74°; C8-C9-C11-N12 88°; C2 on C4 axial; C9 on C8 axial; C16 on C8 equatorial; C18 on C19 equatorial; hydrogen bond N15-H···O3 1.91 Å	0.000
2	H20-N1-C2-O3 168°; N1-C2-C4-S5 26°; C7-C8-C9-N10 42°; C8-C9-N10-H28 -94°; C8-C9-C11-N12 87°; C2 on C4 axial; C9 on C8 axial; C16 on C8 equatorial; C18 on C19 equatorial	0.101
3	H20-N1-C2-O3 1°; N1-C2-C4-S5 -4°; C7-C8-C9-N10 -53°; C8-C9-N10-H28 172°; C8-C9-C11-N12 -154°; C2 on C4 axial; C9 on C8 axial; C16 on C8 equatorial; C18 on C19 equatorial; hydrogen bond N15-H···O17 1.90 Å	0.127
4	H20-N1-C2-O3 180°; N1-C2-C4-S5 134°; C7-C8-C9-N10 -57°; C8-C9-N10-H28 -86°; C8-C9-C11-N12 77°; C2 on C4 axial; C9 on C8 axial; C16 on C8 equatorial; C18 on C19 equatorial; hydrogen bond N15-H···O3 1.99 Å	0.171
5	H20-N1-C2-O3 5°; N1-C2-C4-S5 19°; C7-C8-C9-N10 175°; C8-C9-N10-H28 55°; C8-C9-C11-N12 -74°; C2 on C4 axial; C9 on C8 axial; C16 on C8 equatorial; C18 on C19 equatorial; hydrogen bond N10-H···O3 2.07 Å; hydrogen bond N15-H···O3 2.23 Å	0.187